## Bond lengths and angles of CN[C@@]12CCC[C@@H](C(F)(F)F)C[C@H]1CC[C@@H](C)C2 (calculated, isolated molecules, atoms numbered as in the SMILES, hydrogens last)

bond: length (Å)
C1-N2: 1.457
N2-C3: 1.472
C3-C4: 1.549
C4-C5: 1.531
C5-C6: 1.530
C6-C7: 1.530
C7-C8: 1.512
C8-F9: 1.341
C8-F10: 1.341
C8-F11: 1.342
C7-C12: 1.531
C12-C13: 1.535
C13-C14: 1.527
C14-C15: 1.525
C15-C16: 1.531
C16-C17: 1.527
C16-C18: 1.536
C13-C3: 1.539
C18-C3: 1.537

angle: value (degrees)
C1-N2-C3: 116.0
N2-C3-C4: 111.1
N2-C3-C13: 108.1
N2-C3-C18: 110.1
C4-C3-C13: 111.1
C4-C3-C18: 109.1
C13-C3-C18: 107.2
C3-C4-C5: 117.6
C4-C5-C6: 113.9
C5-C6-C7: 116.0
C6-C7-C8: 109.6
C6-C7-C12: 114.6
C8-C7-C12: 110.3
C7-C8-F9: 111.8